## Tautomeric equilibria (calculated, isolated molecules, 298.15 K, ±3 kJ/mol)

tautomer A: tautomer B | ΔH (A to B) (kJ/mol) | ΔG (A to B) (kJ/mol) | B at equilibrium (%)
C=CC(OC(=C)O)c1ccc(C#N)cc1: C=CC(OC(C)=O)c1ccc(C#N)cc1 | -110 | -112 | >99